Geometry and vibrations, computed (isolated molecules, Å, at the energy minimum)

C#C[C@H]1CC[C@H]2CCSC[C@H]21, C10H14S

Frequencies (harmonic, cm-1): 85, 115, 118, 153, 214, 274, 295, 322, 357, 384, 491, 506, 581, 607, 616, 644, 647, 694, 778, 789, 840, 841, 878, 919, 948, 965, 998, 1018, 1026, 1047, 1092, 1109, 1132, 1143, 1175, 1226, 1232, 1243, 1270, 1289, 1295, 1303, 1312, 1325, 1361, 1365, 1377, 1400, 1404, 1470, 1474, 1483, 1499, 1520, 2168, 3013, 3024, 3036, 3041, 3046, 3057, 3070, 3073, 3075, 3097, 3109, 3113, 3122, 3463
Zero-point energy: 569 kJ/mol
Entropy at 298.15 K (vibrations below 60 cm^-1 counted as 60): 414.4 J/(mol K)
Rotational constants (GHz): 1.589, 0.768, 0.580

25
C#C[C@H]1CC[C@H]2CCSC[C@H]21
C 0.5742 3.8474 0.1886
C 0.0033 2.7915 0.3082
C -0.6695 1.5037 0.4364
C -1.3771 1.0352 -0.8587
C -1.3465 -0.5074 -0.8055
C -0.6780 -0.8659 0.5331
C -0.0258 -2.2444 0.5868
C 1.2323 -2.3712 -0.2599
S 2.4999 -1.1816 0.2286
C 1.5149 0.3060 -0.0388
C 0.2511 0.3243 0.8112
H 1.0730 4.7792 0.0899
H -1.4167 1.5904 1.2292
H -0.8394 1.4113 -1.7272
H -2.3877 1.4346 -0.9106
H -0.7674 -0.9025 -1.6405
H -2.3408 -0.9459 -0.8759
H -1.4532 -0.8408 1.3052
H 0.2345 -2.4765 1.6211
H -0.7540 -2.9930 0.2608
H 1.0191 -2.2404 -1.3219
H 1.6792 -3.3561 -0.1343
H 2.1525 1.1512 0.2151
H 1.2799 0.3850 -1.1026
H 0.5420 0.3658 1.8618

C#C[C@H]1CC[C@@H]2CCSC[C@@H]21, C10H14S

Frequencies (harmonic, cm-1): 49, 113, 136, 165, 225, 268, 300, 321, 331, 446, 480, 495, 583, 622, 640, 646, 676, 683, 722, 788, 806, 822, 908, 925, 958, 964, 998, 1031, 1044, 1062, 1079, 1101, 1109, 1146, 1196, 1204, 1224, 1240, 1272, 1296, 1302, 1309, 1325, 1335, 1340, 1351, 1375, 1394, 1409, 1466, 1474, 1487, 1496, 1513, 2167, 3016, 3023, 3032, 3033, 3041, 3050, 3053, 3071, 3073, 3095, 3097, 3107, 3124, 3462
Zero-point energy: 569 kJ/mol
Entropy at 298.15 K (vibrations below 60 cm^-1 counted as 60): 415.0 J/(mol K)
Rotational constants (GHz): 1.428, 0.845, 0.607

25
C#C[C@H]1CC[C@@H]2CCSC[C@@H]21
C -2.9148 -2.4688 0.1303
C -1.9826 -1.7340 0.3473
C -0.8495 -0.8428 0.5701
C 0.4141 -1.5489 1.1381
C 1.5673 -1.1607 0.1929
C 1.1038 0.1340 -0.4766
C 1.3347 1.3431 0.4295
C 0.6494 2.6036 -0.0748
S -1.1487 2.4308 -0.0802
C -1.2293 1.0067 -1.1886
C -0.3774 -0.1686 -0.7352
H -3.7369 -3.1158 -0.0494
H -1.1686 -0.0573 1.2581
H 0.2755 -2.6261 1.1862
H 0.6039 -1.2018 2.1525
H 1.6993 -1.9328 -0.5663
H 2.5167 -1.0468 0.7163
H 1.6228 0.3074 -1.4232
H 2.4118 1.5177 0.5013
H 0.9782 1.1322 1.4405
H 0.8667 3.4548 0.5686
H 0.9845 2.8525 -1.0844
H -2.2795 0.7178 -1.2405
H -0.9224 1.3277 -2.1857
H -0.4192 -0.9238 -1.5269

CO[C@]1(S(C)(=O)=O)CCC[C@]2(F)CCO[C@H](CO)C[C@H]21, C13H23FO5S

Frequencies (harmonic, cm-1): 52, 61, 73, 101, 114, 133, 148, 161, 177, 186, 198, 205, 214, 228, 238, 245, 271, 287, 290, 316, 335, 362, 365, 379, 408, 426, 435, 446, 495, 503, 525, 540, 585, 613, 619, 677, 728, 753, 770, 803, 833, 865, 893, 905, 932, 949, 958, 969, 970, 980, 994, 1015, 1040, 1053, 1088, 1100, 1110, 1124, 1129, 1148, 1158, 1161, 1176, 1178, 1189, 1199, 1218, 1233, 1251, 1266, 1277, 1293, 1308, 1324, 1333, 1344, 1349, 1356, 1368, 1373, 1386, 1390, 1394, 1396, 1405, 1426, 1430, 1438, 1454, 1462, 1472, 1478, 1482, 1488, 1494, 1507, 1508, 1511, 1513, 1523, 3019, 3024, 3027, 3035, 3047, 3059, 3069, 3071, 3072, 3080, 3083, 3098, 3101, 3102, 3104, 3110, 3116, 3130, 3132, 3146, 3171, 3199, 3817
Zero-point energy: 962 kJ/mol
Entropy at 298.15 K (vibrations below 60 cm^-1 counted as 60): 597.2 J/(mol K)
Rotational constants (GHz): 0.431, 0.301, 0.224

43
CO[C@]1(S(C)(=O)=O)CCC[C@]2(F)CCO[C@H](CO)C[C@H]21
C -1.5891 -0.5356 -2.3873
O -1.8369 0.5371 -1.4823
C -1.3159 0.4578 -0.1667
S -2.5021 -0.6031 0.7586
C -4.0864 -0.0387 0.2028
O -2.4115 -0.3174 2.1625
O -2.3526 -1.9553 0.2895
C -1.3706 1.8709 0.3934
C -0.6088 2.8303 -0.5304
C 0.5255 2.1364 -1.2877
C 1.1472 1.0103 -0.4854
F 1.6327 1.6169 0.6952
C 2.3408 0.4231 -1.2251
C 3.2388 -0.4797 -0.3970
O 2.5466 -1.5343 0.2417
C 1.9137 -1.1460 1.4621
C 2.0284 -2.3479 2.3825
O 1.4781 -3.5080 1.7939
C 0.4522 -0.7374 1.2702
C 0.1295 -0.0914 -0.0847
H -1.7351 -1.5075 -1.9200
H -0.5821 -0.4719 -2.8049
H -2.3071 -0.4067 -3.1926
H -4.2210 1.0091 0.4502
H -4.7851 -0.6496 0.7712
H -4.1929 -0.2143 -0.8610
H -0.9288 1.8503 1.3879
H -2.4019 2.2014 0.5052
H -1.2957 3.2692 -1.2512
H -0.2061 3.6432 0.0713
H 1.3130 2.8505 -1.5294
H 0.1588 1.7241 -2.2273
H 2.9517 1.2440 -1.6087
H 1.9590 -0.1286 -2.0864
H 3.7733 0.1132 0.3501
H 3.9766 -0.9451 -1.0493
H 2.4780 -0.3185 1.8986
H 1.4745 -2.1661 3.3027
H 3.0821 -2.5017 2.6329
H 1.8882 -3.5921 0.9288
H -0.1579 -1.6343 1.3623
H 0.1799 -0.0728 2.0893
H 0.2187 -0.8840 -0.8254

CO[C@]1(S(C)(=O)=O)CCC[C@]2(F)CCO[C@@H](CO)C[C@@H]21, C13H23FO5S

Frequencies (harmonic, cm-1): 55, 58, 77, 111, 121, 138, 144, 159, 162, 197, 200, 210, 217, 233, 250, 261, 274, 282, 292, 310, 352, 355, 374, 379, 416, 424, 446, 467, 486, 495, 515, 536, 551, 580, 633, 667, 725, 748, 756, 811, 834, 858, 890, 894, 921, 936, 954, 969, 973, 1004, 1015, 1040, 1047, 1070, 1085, 1100, 1108, 1116, 1123, 1140, 1151, 1157, 1172, 1186, 1200, 1215, 1227, 1235, 1239, 1250, 1279, 1294, 1304, 1310, 1339, 1351, 1356, 1363, 1368, 1373, 1377, 1387, 1393, 1404, 1413, 1417, 1434, 1446, 1453, 1459, 1479, 1489, 1494, 1495, 1501, 1505, 1506, 1510, 1518, 1532, 3001, 3007, 3036, 3040, 3042, 3044, 3051, 3057, 3061, 3071, 3074, 3091, 3093, 3100, 3103, 3111, 3115, 3133, 3134, 3147, 3175, 3205, 3799
Zero-point energy: 962 kJ/mol
Entropy at 298.15 K (vibrations below 60 cm^-1 counted as 60): 594.8 J/(mol K)
Rotational constants (GHz): 0.425, 0.293, 0.223

43
CO[C@]1(S(C)(=O)=O)CCC[C@]2(F)CCO[C@@H](CO)C[C@@H]21
C -0.9479 1.0426 -2.4946
O -0.3846 0.3941 -1.3557
C -1.2703 -0.0644 -0.3590
S -2.0535 -1.6310 -0.9981
C -0.8728 -2.3399 -2.1152
O -3.1780 -1.2453 -1.8098
O -2.2545 -2.5322 0.1017
C -2.4456 0.8709 -0.0782
C -1.9891 2.1543 0.6005
C -1.2810 1.8299 1.9055
C -0.0737 0.9400 1.6699
F 0.3656 0.5421 2.9427
C 1.0701 1.7085 1.0087
C 2.4796 1.2324 1.3366
O 2.7317 -0.1561 1.2033
C 1.9780 -0.8659 0.2285
C 2.8536 -2.0455 -0.1492
O 4.1178 -1.6227 -0.6082
C 0.6680 -1.3534 0.8382
C -0.4887 -0.3561 0.9418
H -1.3167 2.0362 -2.2397
H -0.1334 1.1373 -3.2068
H -1.7588 0.4630 -2.9357
H 0.0911 -2.4750 -1.6394
H -1.3098 -3.3024 -2.3746
H -0.7889 -1.7119 -2.9952
H -3.1385 0.3378 0.5778
H -2.9914 1.0684 -0.9968
H -1.3246 2.7172 -0.0590
H -2.8552 2.7877 0.7907
H -1.9645 1.2971 2.5702
H -0.9565 2.7340 2.4209
H 0.9099 1.7115 -0.0664
H 1.0269 2.7494 1.3403
H 2.7128 1.4648 2.3734
H 3.1718 1.7912 0.6971
H 1.8228 -0.2477 -0.6583
H 2.9488 -2.7072 0.7188
H 2.3925 -2.6092 -0.9601
H 4.4345 -1.0023 0.0558
H 0.3211 -2.2510 0.3282
H 0.9118 -1.6702 1.8530
H -1.2303 -0.8211 1.5962